Calculated forces (±0.009 eV/Å), one bond to hydrogen stretched or pressed. Atoms in the order of the SMILES, hydrogens last

| molecule | bond | relaxed length (Å) | length (Å) | force on H, away from its neighbour (eV/Å) | energy above the relaxed shape (eV) |
| --- | --- | --- | --- | --- | --- |
| O=C1[C@@H](CCO)CC[C@H]1Cl | C4–H13 | 1.092 | 1.005 | 3.668 | 0.148 |